Geometry and vibrations (calculated, isolated molecules, Å, at the energy minimum):

**NC[C@@H]1CC[C@H]1[SiH3], C5H13NSi**

20
NC[C@@H]1CC[C@H]1[SiH3] C5H13NSi
H -0.457 1.106 -2.465
H -2.100 -1.374 -1.159
H 1.603 1.869 -0.530
H 2.597 0.395 1.341
Si 1.541 -0.612 1.590
H -2.428 0.205 -0.413
H -0.752 1.975 -0.973
N 1.250 1.744 -1.470
H 1.962 -1.892 0.981
C -1.289 -1.079 0.939
H 1.417 -0.802 3.051
H 0.334 -0.863 -1.157
C -0.288 -0.089 -0.696
H -1.990 -0.939 1.759
H -0.955 -2.117 0.934
C -1.719 -0.623 -0.469
C -0.088 -0.091 0.851
C -0.111 1.219 -1.435
H -0.395 0.884 1.243
H 1.868 1.082 -1.921

Frequencies (harmonic, cm-1): 83, 101, 135, 169, 213, 237, 279, 390, 418, 548, 616, 644, 736, 814, 863, 875, 916, 938, 949, 961, 964, 976, 1001, 1056, 1076, 1119, 1128, 1146, 1222, 1252, 1257, 1265, 1280, 1301, 1353, 1392, 1400, 1487, 1496, 1507, 1663, 2230, 2238, 2240, 3015, 3026, 3030, 3051, 3053, 3073, 3110, 3122, 3495, 3580
Zero-point energy: 4.680 eV
Entropy at 298.15 K (vibrations below 60 cm^-1 counted as 60): 385.5 J/(mol K)
Rotational constants (GHz): 2.385, 1.813, 1.111

**NC[C@@H]1CC[C@@H]1c1ccc(C(F)(F)F)cc1, C12H14F3N**

30
NC[C@@H]1CC[C@@H]1c1ccc(C(F)(F)F)cc1 C12H14F3N
F 0.131 -4.985 -1.113
C -0.721 -4.285 -0.355
H -2.593 -2.351 -0.128
H 1.877 -0.529 -1.164
F -1.958 -4.676 -0.680
C 0.725 -2.296 -0.813
H 0.402 4.131 -0.599
H 0.257 1.652 -1.931
C -1.614 -1.949 -0.344
C -0.992 2.443 -0.349
H 2.148 2.183 1.846
H -2.270 0.088 -0.319
H -1.534 2.051 0.509
C -1.428 -0.576 -0.454
H 2.065 2.351 -0.558
H 0.652 0.995 3.083
N 0.351 1.193 2.139
H 0.081 3.768 1.113
C 0.047 1.433 -0.881
H 2.123 0.593 1.095
C -0.172 -0.043 -0.745
H 1.559 -2.966 -0.957
C 0.173 3.343 0.116
C 1.141 2.143 -0.017
H -1.693 2.854 -1.072
C 1.514 1.482 1.299
F -0.514 -4.673 0.914
H -0.119 0.359 1.809
C -0.536 -2.808 -0.521
C 0.898 -0.925 -0.926

Frequencies (harmonic, cm-1): 10, 44, 52, 102, 108, 164, 174, 217, 231, 233, 258, 302, 365, 392, 412, 437, 444, 492, 513, 585, 600, 643, 650, 700, 744, 762, 774, 794, 849, 860, 862, 900, 912, 953, 977, 984, 994, 1005, 1028, 1037, 1068, 1092, 1110, 1130, 1152, 1174, 1181, 1204, 1205, 1227, 1240, 1247, 1264, 1278, 1286, 1326, 1341, 1347, 1358, 1368, 1386, 1426, 1440, 1474, 1498, 1503, 1559, 1623, 1663, 1666, 2986, 3036, 3057, 3064, 3070, 3074, 3125, 3139, 3177, 3190, 3208, 3209, 3501, 3588
Zero-point energy: 6.622 eV
Entropy at 298.15 K (vibrations below 60 cm^-1 counted as 60): 501.7 J/(mol K)
Rotational constants (GHz): 1.330, 0.245, 0.238

**NC[C@@H]1CC[C@@H]1c1ccc(Cl)cc1, C11H14ClN**

27
NC[C@@H]1CC[C@@H]1c1ccc(Cl)cc1 C11H14ClN
H -0.869 -1.338 -1.377
H 2.588 -2.582 -0.428
H -0.230 -2.346 0.739
N -0.429 0.434 -2.357
H -3.268 0.942 1.546
H -0.154 3.856 1.257
H 2.013 -0.271 0.839
H 1.102 -3.216 -1.159
H 0.321 0.870 -2.878
C -0.472 2.825 1.201
C 1.523 -2.407 -0.564
C -1.309 0.177 1.072
H 1.257 -2.441 1.690
C -0.026 -0.893 -1.911
Cl -2.942 3.752 1.778
C -2.230 1.179 1.365
C 0.033 0.473 0.834
H -1.654 -0.846 1.031
H -0.617 1.031 -1.562
C -1.804 2.497 1.422
C 0.821 -2.066 0.767
C 0.432 1.811 0.914
C 1.038 -0.570 0.451
H 2.045 -0.454 -1.563
H 0.132 -1.512 -2.797
C 1.229 -0.969 -1.052
H 1.471 2.064 0.741

Frequencies (harmonic, cm-1): 42, 51, 89, 137, 171, 194, 231, 264, 280, 310, 332, 399, 416, 438, 497, 535, 615, 645, 709, 733, 770, 793, 840, 844, 860, 900, 912, 944, 956, 963, 982, 1000, 1028, 1035, 1069, 1117, 1122, 1123, 1147, 1162, 1198, 1222, 1231, 1256, 1262, 1275, 1287, 1310, 1325, 1346, 1378, 1395, 1402, 1439, 1485, 1494, 1506, 1532, 1616, 1644, 1663, 3031, 3044, 3054, 3063, 3074, 3077, 3115, 3134, 3173, 3194, 3209, 3212, 3502, 3587
Zero-point energy: 6.223 eV
Entropy at 298.15 K (vibrations below 60 cm^-1 counted as 60): 457.2 J/(mol K)
Rotational constants (GHz): 1.631, 0.354, 0.335

**NC[C@@H]1CC[C@H]1c1ccc(Cl)cc1, C11H14ClN**

27
NC[C@@H]1CC[C@H]1c1ccc(Cl)cc1 C11H14ClN
H 1.874 -2.236 1.847
H 3.190 -1.196 1.267
C 0.041 1.782 -0.341
H 1.008 -0.161 2.965
H -0.490 -1.172 1.276
H 1.122 1.837 -0.357
C -2.736 1.677 -0.319
C 0.863 -2.414 -0.713
H 1.764 -0.461 -0.642
H 0.397 -3.109 -0.010
C -0.591 0.688 0.256
C 0.198 -0.426 0.868
H -0.880 -1.680 -1.483
H -0.197 3.653 -1.381
H 1.744 -2.922 -1.112
C -2.078 2.748 -0.904
H 1.779 0.828 1.710
C -0.690 2.810 -0.920
Cl -2.996 4.027 -1.626
C -1.985 0.657 0.257
C 1.282 -1.169 0.039
H -3.816 1.644 -0.314
H -2.497 -0.179 0.716
N -0.070 -2.191 -1.813
C 2.110 -1.302 1.336
C 1.297 -0.127 1.917
H 0.360 -1.607 -2.519

Frequencies (harmonic, cm-1): 36, 48, 83, 103, 143, 190, 218, 252, 270, 310, 372, 384, 416, 432, 490, 527, 596, 643, 692, 726, 774, 809, 842, 846, 865, 887, 919, 942, 964, 970, 982, 1013, 1034, 1066, 1080, 1115, 1121, 1131, 1136, 1176, 1197, 1222, 1238, 1252, 1260, 1267, 1283, 1306, 1323, 1345, 1383, 1392, 1405, 1444, 1489, 1497, 1509, 1532, 1619, 1645, 1665, 3024, 3028, 3038, 3057, 3064, 3074, 3118, 3130, 3173, 3176, 3209, 3211, 3493, 3576
Zero-point energy: 6.214 eV
Entropy at 298.15 K (vibrations below 60 cm^-1 counted as 60): 463.4 J/(mol K)
Rotational constants (GHz): 1.531, 0.330, 0.304

**NC[C@@H]1CC[C@H]1c1ccco1, C9H13NO**

24
NC[C@@H]1CC[C@H]1c1ccco1 C9H13NO
H 0.423 3.565 -1.891
H 0.841 -1.403 -0.372
H -0.980 -2.781 -1.439
C 0.675 2.932 -1.060
H -1.066 0.048 -2.182
H -0.071 -1.071 -2.795
O -0.170 1.889 -0.828
C -0.438 0.013 0.674
H -1.417 -2.312 1.483
H 0.260 -2.887 1.553
C 1.677 2.941 -0.152
N -0.994 -0.939 -2.401
H 2.032 1.513 1.555
H -0.597 -0.401 2.889
H -1.509 0.230 0.665
C 1.442 1.820 0.710
C -1.130 -1.730 -1.183
H -2.163 -1.642 -0.834
H 1.020 -0.588 2.179
C -0.049 -0.684 1.993
C -0.203 -1.348 -0.049
C 0.314 1.214 0.259
C -0.375 -2.035 1.323
H 2.479 3.656 -0.097

Frequencies (harmonic, cm-1): 38, 85, 93, 128, 196, 213, 272, 331, 370, 400, 442, 592, 609, 658, 728, 746, 809, 823, 860, 876, 880, 898, 903, 945, 953, 988, 1014, 1026, 1072, 1082, 1110, 1129, 1137, 1169, 1184, 1219, 1227, 1252, 1261, 1262, 1272, 1288, 1341, 1377, 1397, 1402, 1431, 1488, 1496, 1510, 1553, 1641, 1672, 3024, 3034, 3045, 3058, 3068, 3073, 3121, 3133, 3258, 3269, 3291, 3494, 3576
Zero-point energy: 5.660 eV
Entropy at 298.15 K (vibrations below 60 cm^-1 counted as 60): 418.7 J/(mol K)
Rotational constants (GHz): 1.755, 0.852, 0.615